Computed enthalpies of isomers (isolated molecules, 298.15 K)

C13H14N2O4S (±1.3 kJ/mol)

{"isomer": "NS(=O)(=O)[C@H]1OC[C@H](Nc2ccc3ccccc3c2)O1", "relative_enthalpy_kj_per_mol": 12}
{"isomer": "NS(=O)(=O)[C@H]1OC[C@@H](Nc2ccc3ccccc3c2)O1", "relative_enthalpy_kj_per_mol": 0}

C4H9N4OP (±1.9 kJ/mol)

{"isomer": "C[P@](CNO)n1cnnc1", "relative_enthalpy_kj_per_mol": 77}
{"isomer": "CP(C)COc1nn[nH]n1", "relative_enthalpy_kj_per_mol": 34}
{"isomer": "CP(C)N(O)c1nc[nH]n1", "relative_enthalpy_kj_per_mol": 29}
{"isomer": "COc1nnn(P(C)C)n1", "relative_enthalpy_kj_per_mol": 0}

C10H16N4O3 (±3 kJ/mol)

{"isomer": "C[C@H](c1onnc1[N+](=O)[O-])N1CCCCCC1", "relative_enthalpy_kj_per_mol": 632}
{"isomer": "CC(C)[C@]1(C)[C@@H](NO)[C@@H]1C(=O)Oc1ncn[nH]1", "relative_enthalpy_kj_per_mol": 355}
{"isomer": "O=C(Nc1ncon1)[C@H]1NCCC[C@H]1CCO", "relative_enthalpy_kj_per_mol": 231}
{"isomer": "CN(c1nn[nH]c1C=O)[C@H](C(=O)O)C(C)(C)C", "relative_enthalpy_kj_per_mol": 218}
{"isomer": "NC(=O)[C@H]1CCCC[C@@H]1C(O)(O)c1c[nH]nn1", "relative_enthalpy_kj_per_mol": 110}
{"isomer": "NC(=O)[C@H]1N[C@@]23CCC[C@@H]2CN(C(N)=O)[C@H]3O1", "relative_enthalpy_kj_per_mol": 0}

C16H19N3O2S3 (±1.4 kJ/mol)

{"isomer": "O=S(=O)(N[C@H]1CC[C@H]2CC[C@@H]21)c1cc(Cc2cc(S)ccn2)ns1", "relative_enthalpy_kj_per_mol": 79}
{"isomer": "O=S(=O)(N[C@H]1CC[C@@H]2CC[C@@H]21)c1cc(Cc2cc(S)ccn2)ns1", "relative_enthalpy_kj_per_mol": 1}
{"isomer": "O=S(=O)(N[C@H]1CC[C@H]2CC[C@H]21)c1cc(Cc2cc(S)ccn2)ns1", "relative_enthalpy_kj_per_mol": 0}

C4H5NO3 (±0.8 kJ/mol)

{"isomer": "NC(=O)[C@H]1O[C@H]1C=O", "relative_enthalpy_kj_per_mol": 6}
{"isomer": "NC(=O)[C@H]1O[C@@H]1C=O", "relative_enthalpy_kj_per_mol": 0}

C6H13NO2S (±0.8 kJ/mol)

{"isomer": "C[S@](=O)[C@H](CN)C[C@H]1CO1", "relative_enthalpy_kj_per_mol": 4}
{"isomer": "C[S@](=O)[C@@H](CN)C[C@H]1CO1", "relative_enthalpy_kj_per_mol": 4}
{"isomer": "C[S@](=O)[C@H](CN)C[C@@H]1CO1", "relative_enthalpy_kj_per_mol": 4}
{"isomer": "C[S@](=O)[C@@H](CN)C[C@@H]1CO1", "relative_enthalpy_kj_per_mol": 0}

C12H18FN3S2 (±1.2 kJ/mol)

{"isomer": "C[C@]1(F)CC[C@H](S)CC[C@@H]1CSc1cnncn1", "relative_enthalpy_kj_per_mol": 9}
{"isomer": "C[C@]1(F)CC[C@H](S)CC[C@H]1CSc1cnncn1", "relative_enthalpy_kj_per_mol": 9}
{"isomer": "C[C@]1(F)CC[C@@H](S)CC[C@H]1CSc1cnncn1", "relative_enthalpy_kj_per_mol": 8}
{"isomer": "C[C@]1(F)CC[C@@H](S)CC[C@@H]1CSc1cnncn1", "relative_enthalpy_kj_per_mol": 0}

C10H12ClNO2 (±3 kJ/mol)

{"isomer": "N=C(COc1ccccc1)OCCCl", "relative_enthalpy_kj_per_mol": 122}
{"isomer": "COCN(C=O)Cc1ccc(Cl)cc1", "relative_enthalpy_kj_per_mol": 88}
{"isomer": "COc1ccc(CN(C=O)CCl)cc1", "relative_enthalpy_kj_per_mol": 86}
{"isomer": "O=CN(CCCl)COc1ccccc1", "relative_enthalpy_kj_per_mol": 78}
{"isomer": "O=CN(CCO)Cc1ccc(Cl)cc1", "relative_enthalpy_kj_per_mol": 58}
{"isomer": "O=C(NCCc1ccccc1)OCCl", "relative_enthalpy_kj_per_mol": 0}